## Conformers, computed (isolated molecules, atoms numbered as in the SMILES, hydrogens last, machine-learned potential, ±0.1 kcal/mol)

### C=C[C@H](Cc1ccccc1)S/C=C\CF

conformer	shape	energy above the lowest (kcal/mol)
1	C1-C2-C3-C4 7°; C2-C3-C4-C5 179°; C3-C4-C5-C6 -73°; C2-C3-S11-C12 -148°; C3-S11-C12-C13 -145°	0.00
2	C1-C2-C3-C4 -126°; C2-C3-C4-C5 175°; C3-C4-C5-C6 -73°; C2-C3-S11-C12 -62°; C3-S11-C12-C13 -149°	0.13
3	C1-C2-C3-C4 -121°; C2-C3-C4-C5 67°; C3-C4-C5-C6 81°; C2-C3-S11-C12 -60°; C3-S11-C12-C13 156°	0.17

### C=C[C@H](Cc1ccccc1)S/C=C/CO

conformer	shape	energy above the lowest (kcal/mol)
1	C1-C2-C3-C4 -117°; C2-C3-C4-C5 178°; C3-C4-C5-C6 -73°; C2-C3-S11-C12 -160°; C3-S11-C12-C13 -152°	0.00
2	C1-C2-C3-C4 -124°; C2-C3-C4-C5 66°; C3-C4-C5-C6 -97°; C2-C3-S11-C12 -61°; C3-S11-C12-C13 -154°	0.57
3	C1-C2-C3-C4 9°; C2-C3-C4-C5 172°; C3-C4-C5-C6 -79°; C2-C3-S11-C12 64°; C3-S11-C12-C13 148°	0.78
4	C1-C2-C3-C4 -13°; C2-C3-C4-C5 -82°; C3-C4-C5-C6 -97°; C2-C3-S11-C12 54°; C3-S11-C12-C13 153°	1.41
5	C1-C2-C3-C4 -126°; C2-C3-C4-C5 174°; C3-C4-C5-C6 103°; C2-C3-S11-C12 -63°; C3-S11-C12-C13 -151°	1.46